# Computed reaction enthalpies from bond strengths (gas phase, 298.15 K, bond dissociation enthalpies in kcal/mol, ±0.5 kcal/mol)

O=Cc1cc(Cl)on1 + CCl (chloromethane) → CC(=O)c1cc(Cl)on1 + Cl (hydrogen chloride): ΔH -15.7 kcal/mol
  broken: C-H in O=Cc1cc(Cl)on1 93.2, C-Cl in CCl (chloromethane) 83.6
  formed: C-C in CC(=O)c1cc(Cl)on1 89.5, H-Cl in Cl (hydrogen chloride) 103.0

O=Cc1cc(F)on1 + CCl (chloromethane) → CC(=O)c1cc(F)on1 + Cl (hydrogen chloride): ΔH -15.8 kcal/mol
  broken: C-H in O=Cc1cc(F)on1 93.2, C-Cl in CCl (chloromethane) 83.6
  formed: C-C in CC(=O)c1cc(F)on1 89.6, H-Cl in Cl (hydrogen chloride) 103.0